## Computed effects of one substituent (isolated molecules, 298.15 K, ±2 kJ/mol)

### Bond dissociation enthalpy

substituent: molecule, product, bond dissociation enthalpy (kJ/mol)
- 4-methoxyphenyl: C=CCC(=O)C(O)c1ccc(OC)cc1, C=CC[C]=O + COc1ccc([CH]O)cc1, 297
- dimethylamino: C=CCC(=O)C(O)N(C)C, C=CC[C]=O + CN(C)[CH]O, 337
- propargyl: C#CCC(O)C(=O)CC=C, C#CC[CH]O + C=CC[C]=O, 340
- phenoxy: C=CCC(=O)C(O)Oc1ccccc1, C=CC[C]=O + O[CH]Oc1ccccc1, 342
- H: C=CCC(=O)CO, C=CC[C]=O + [CH2]O, 344

substituent: molecule, product, bond dissociation enthalpy (kJ/mol)
- formyl: O=CCCc1cccs1, O=C[CH]Cc1cccs1 + [H], 382
- carboxy: O=C(O)CCc1cccs1, O=C(O)[CH]Cc1cccs1 + [H], 397
- methylsulfinyl: CS(=O)CCc1cccs1, CS(=O)[CH]Cc1cccs1 + [H], 412
- ethyl: CCCCc1cccs1, CC[CH]Cc1cccs1 + [H], 415
- aminomethyl: NCCCc1cccs1, NC[CH]Cc1cccs1 + [H], 418

### Loss of hydrogen from the alcohol

substituent: molecule, product, reaction enthalpy (kJ/mol)
- methoxy: COC(O)CB(O)O, COC(=O)CB(O)O + [H][H], -2
- phenoxy: OB(O)CC(O)Oc1ccccc1, O=C(CB(O)O)Oc1ccccc1 + [H][H], 15
- 4-methoxyphenyl: COc1ccc(C(O)CB(O)O)cc1, COc1ccc(C(=O)CB(O)O)cc1 + [H][H], 39
- propynyl: CC#CC(O)CB(O)O, CC#CC(=O)CB(O)O + [H][H], 53
- methoxycarbonyl: COC(=O)C(O)CB(O)O, COC(=O)C(=O)CB(O)O + [H][H], 86